Distorted molecules, calculated positions (bohr) and forces (hartree/bohr, ±0.00018). Atoms in the order of the SMILES, hydrogens last

CNC(=O)CCOC:

Energy above the relaxed shape: 0.2185 hartree

atom	x (bohr)	y (bohr)	z (bohr)	Fx (hartree/bohr)	Fy (hartree/bohr)	Fz (hartree/bohr)
C1	-2.473	1.623	-4.304	0.0641	0.0199	-0.1760
N2	-1.259	0.303	-2.632	0.1682	0.0143	0.0491
C3	1.592	1.041	-2.521	-0.1083	-0.1365	0.1754
O4	2.794	2.135	-3.869	0.0610	0.0861	-0.1153
C5	2.996	-0.272	0.039	0.0597	0.0618	-0.0925
C6	1.802	-0.128	2.407	-0.2000	0.0868	-0.1078
O7	-0.493	-1.775	2.012	0.0068	-0.0011	0.0777
C8	-1.754	-1.940	4.649	-0.0338	0.0551	-0.0529
H9	-4.227	1.718	-3.792	-0.1127	0.0067	0.0082
H10	-1.921	0.232	-6.552	-0.0346	0.0439	0.0448
H11	-1.744	3.580	-4.978	-0.0060	-0.0322	0.0230
H12	-1.967	-0.659	-1.230	-0.0075	-0.0106	0.0267
H13	3.377	-2.126	-0.641	0.0010	-0.0211	0.0042
H14	4.993	0.721	0.114	-0.0393	-0.0158	-0.0040
H15	0.784	1.861	2.918	0.0365	-0.0391	-0.0105
H16	2.726	-0.777	3.711	0.1021	-0.0683	0.1489
H17	-0.283	-2.202	6.224	-0.0297	-0.0063	-0.0256
H18	-3.490	-3.254	4.255	0.0427	0.0169	0.0217
H19	-2.757	0.239	4.831	0.0298	-0.0604	0.0048

C#C[C@@H](C=C)C[C@@H](C=C)Cc1ccccc1:

Energy above the relaxed shape: 0.3498 hartree

atom	x (bohr)	y (bohr)	z (bohr)	Fx (hartree/bohr)	Fy (hartree/bohr)	Fz (hartree/bohr)
C1	4.490	-3.554	-2.434	0.0941	0.0161	-0.1098
C2	3.140	-4.049	-0.820	-0.1051	-0.0067	0.1145
C3	1.363	-3.905	1.271	-0.0806	0.0167	-0.0323
C4	2.508	-4.127	3.692	0.0186	-0.0247	0.0430
C5	1.915	-5.992	5.264	0.1269	0.0833	0.0797
C6	-0.489	-1.256	1.345	0.0952	-0.0154	-0.0174
C7	-1.765	-0.510	-1.027	0.0869	-0.3278	0.0073
C8	-3.998	-3.091	-1.224	0.1109	0.0212	-0.0970
C9	-3.790	-4.700	-3.257	0.1165	0.1303	0.0746
C10	-3.136	1.368	-1.052	-0.1626	0.3240	0.0658
C11	-1.083	3.907	-0.497	-0.0152	-0.0583	-0.1826
C12	0.225	4.498	-3.074	-0.0060	0.0734	0.1691
C13	1.823	6.583	-3.059	-0.0125	-0.0659	0.0302
C14	2.532	7.399	-0.702	0.0193	0.0735	-0.0306
C15	1.083	6.966	1.305	0.0893	0.1382	0.1118
C16	-0.615	5.328	1.498	-0.1462	-0.1413	0.0494
H17	5.814	-3.611	-3.907	0.0069	0.0054	-0.0087
H18	-0.136	-5.436	1.156	0.0207	0.0136	-0.0056
H19	4.029	-2.941	4.318	0.0040	0.0099	-0.0058
H20	3.029	-6.322	7.220	-0.0182	0.0223	-0.0450
H21	0.763	-7.346	5.303	-0.1051	-0.1031	-0.0254
H22	0.863	0.217	1.782	0.0124	0.0072	0.0009
H23	-1.404	-1.401	3.077	-0.0376	-0.0082	0.0221
H24	-0.605	-0.848	-2.675	0.0079	0.0008	-0.0024
H25	-5.325	-2.851	0.107	-0.0530	-0.0017	0.0439
H26	-5.248	-5.573	-3.581	-0.1468	-0.1120	-0.0400
H27	-2.329	-4.506	-4.667	0.0026	-0.0010	0.0039
H28	-4.471	1.737	-2.631	0.0190	0.0018	0.0036
H29	-4.395	1.861	0.751	0.0185	-0.0262	-0.0305
H30	-0.125	3.492	-4.528	-0.0290	-0.0694	-0.1017
H31	2.958	7.064	-4.534	0.0222	0.0159	-0.0475
H32	3.744	9.075	-0.707	0.0032	-0.0101	0.0073
H33	1.167	8.172	3.157	0.0175	-0.0161	-0.0376
H34	-1.841	4.533	3.101	0.0250	0.0340	-0.0073